Computed conformers of O=C[C@]12CSC[C@]1(Cl)[C@@H](F)CC[C@H](C(F)(F)F)N2 (isolated molecules, atoms numbered as in the SMILES, hydrogens last, from a machine-learned potential, ±0.4 kJ/mol):

conformer	shape	energy above the lowest (kJ/mol)
1	O1-C2-C3-C4 106°; C12-C13-C14-F15 178°	0.00
2	O1-C2-C3-C4 -125°; C12-C13-C14-F15 -64°; hydrogen bond N18-H···O1 2.08 Å	15.65
3	O1-C2-C3-C4 112°; C12-C13-C14-F15 -61°	31.89